Effects of one substituent, computed (isolated molecules, 298.15 K, ±0.5 kcal/mol):

**Bond dissociation enthalpy**

substituent	molecule	product	bond dissociation enthalpy (kcal/mol)
trimethylsilyl	CCc1ccnc([Si](C)(C)C)n1	CCc1[c]cnc([Si](C)(C)C)n1 + [H]	113.0
H	CCc1ccncn1	CCc1[c]cncn1 + [H]	113.8
acetyl	CCc1ccnc(C(C)=O)n1	CCc1[c]cnc(C(C)=O)n1 + [H]	114.2
methylsulfonyl	CCc1ccnc(S(C)(=O)=O)n1	CCc1[c]cnc(S(C)(=O)=O)n1 + [H]	114.6
carboxy	CCc1ccnc(C(=O)O)n1	CCc1[c]cnc(C(=O)O)n1 + [H]	114.8

substituent	molecule	product	bond dissociation enthalpy (kcal/mol)
vinyl	C=Cc1nc(C=O)c[nH]1	C=CC1=NC(C=O)=C[N]1 + [H]	91.3
isopropyl	CC(C)c1nc(C=O)c[nH]1	CC(C)C1=NC(C=O)=C[N]1 + [H]	95.4
methyl	Cc1nc(C=O)c[nH]1	CC1=NC(C=O)=C[N]1 + [H]	95.4
ethynyl	C#Cc1nc(C=O)c[nH]1	C#CC1=NC(C=O)=C[N]1 + [H]	95.7
aminomethyl	NCc1nc(C=O)c[nH]1	NCC1=NC(C=O)=C[N]1 + [H]	97.9

**Deprotonation enthalpy**

substituent	molecule	product	deprotonation enthalpy (kcal/mol)
acetoxy	CC(=O)OCNC(=O)NCC1CC1	CC(=O)OC[N-]C(=O)NCC1CC1	354.1
phenyl	O=C(NCc1ccccc1)NCC1CC1	O=C([N-]Cc1ccccc1)NCC1CC1	355.8
methoxycarbonyl	COC(=O)CNC(=O)NCC1CC1	COC(=O)C[N-]C(=O)NCC1CC1	356.1
ethyl	CCCNC(=O)NCC1CC1	CCC[N-]C(=O)NCC1CC1	359.5
H	CNC(=O)NCC1CC1	C[N-]C(=O)NCC1CC1	361.4